**Reaction enthalpies from bond strengths (computed, isolated molecules, 298.15 K, bond dissociation enthalpies in kcal/mol, ±0.5 kcal/mol)**

2-carboxypyridine, O=C(O)c1ccccn1 + water, O → 2-peroxycarboxypyridine, O=C(OO)c1ccccn1 + hydrogen, [H][H]; broken O-H in 2-carboxypyridine, O=C(O)c1ccccn1 112.9, O-H in water, O 118.6; formed O-O in 2-peroxycarboxypyridine, O=C(OO)c1ccccn1 45.2, H-H in hydrogen, [H][H] 104.1; ΔH 231.5 - 149.3 = 82.2 kcal/mol